Geometry (calculated, gas phase, Å, at the energy minimum)

C=C(C)C/C=C\C(=O)OC, C8H12O2:

Rotational constants (GHz): 3.351, 0.629, 0.577

22
C8H12O2
C -1.1629 -0.2685 -1.8827
H -3.8345 -0.7817 -1.7673
C 0.7318 -0.8290 1.1901
H 1.2412 -1.6715 1.6354
H 3.8197 1.0342 -0.4891
C -0.6061 -0.8077 1.1470
H 4.7909 0.6474 0.9594
H -0.9438 1.1809 0.4488
H -2.3059 0.4368 1.3088
C 3.8255 0.9799 0.5963
H -0.6821 0.6946 -2.0569
H -1.1193 -1.6755 1.5477
O 2.8867 0.0008 1.0500
C -3.4044 -0.4690 -0.8255
C -2.1060 -0.1791 -0.7214
H -4.0678 -0.3911 0.0250
H -1.6827 -0.5782 -2.7866
O 1.2937 1.2015 0.0228
H -0.3635 -0.9826 -1.6777
C 1.6138 0.2409 0.6823
H 3.5779 1.9576 1.0007
C -1.5024 0.2592 0.5929

C=C(C)C/C=C/C(F)F, C7H10F2:

Rotational constants (GHz): 3.801, 0.626, 0.571

19
C7H10F2
H 1.7746 -0.8470 0.9511
C -1.0471 -1.4882 -0.4480
F -2.8472 -1.3490 -1.9330
H -1.6340 -1.6624 0.4457
H -1.0132 -1.7615 -2.5898
C 0.1410 -0.8896 -0.4085
H 0.6835 -0.7344 -1.3367
C 2.1932 1.6737 0.6930
C 0.7991 -0.3724 0.8346
H 3.0858 1.0634 0.6662
C 0.9806 1.1251 0.7846
H -0.9433 1.6822 0.0138
F -1.8960 -3.2918 -1.6718
H -0.0530 3.0071 0.7777
H 0.1901 -0.6425 1.7004
H -0.8173 1.7512 1.7613
H 2.3209 2.7464 0.6484
C -0.2739 1.9438 0.8343
C -1.6439 -1.9541 -1.7231

C=C(C)C/C=C\C(F)F, C7H10F2:

Rotational constants (GHz): 3.407, 0.756, 0.674

19
C7H10F2
H -1.7656 -0.5331 0.2463
H 1.8881 0.3671 0.9209
H 1.2521 -0.7174 -0.3072
C -1.1938 -1.2125 0.8798
C 0.2650 -0.4378 2.7398
H -1.8399 -1.5718 1.6771
H 0.1835 2.0898 0.3877
H -0.9093 -2.0629 0.2565
F 0.8046 0.8129 -3.6542
H -0.4211 -0.8470 3.4683
C 0.1334 0.3113 -2.5797
H 0.6490 -0.5891 -2.2573
F -1.0985 -0.0581 -3.0359
H -0.4583 2.2803 -1.8946
H 1.1564 0.0487 3.1113
C -0.0079 1.3619 -1.5403
C 0.9749 0.0511 0.4150
C 0.3633 1.2426 -0.2649
C 0.0242 -0.5357 1.4314

C=C(C)C/C=C/C(N)=O, C7H11NO:

Rotational constants (GHz): 3.937, 0.658, 0.640

20
C7H11NO
H -1.2161 1.7463 3.4534
H 0.4130 -1.7035 0.6609
H 2.7923 -0.0978 -1.8018
O -2.2634 2.3112 0.5340
H -0.7685 -2.1129 -0.5847
C 0.8595 -1.7037 -2.5219
C 2.1055 -0.2174 -0.9673
C -0.8303 -0.0892 0.0514
H 1.7401 0.7669 -0.6717
C -1.6479 1.7635 1.4292
H 0.0306 -2.3574 -2.7563
C -0.8619 0.5154 1.2394
H 2.6601 -0.6198 -0.1170
H -1.3865 0.3694 -0.7596
N -1.6091 2.2690 2.6953
C 0.9670 -1.1240 -1.3254
C -0.0704 -1.3432 -0.2509
H -2.1937 3.0582 2.9001
H 1.5993 -1.5395 -3.2929
H -0.3194 0.1087 2.0857

C=C(C)C/C=C\CC(C)=O, C9H14O:

Rotational constants (GHz): 2.285, 0.681, 0.607

24
C9H14O
H 1.9817 1.9943 -0.7976
C -1.2399 -0.7119 -0.4576
C -0.2303 -1.6600 0.1057
H -1.7498 1.1599 2.4428
H -3.2480 1.8603 0.7377
C -1.7895 0.2932 0.5270
H 1.6719 -2.4803 0.2987
H -2.0862 -1.2854 -0.8510
C 1.8136 -0.8762 -1.1855
H -0.6048 -2.3505 0.8534
H -2.5667 1.7047 -0.8866
O 3.8839 -0.2684 -0.1707
H -3.7430 0.5334 -0.3218
C 1.0651 -1.7405 -0.2102
H -0.8361 -0.1661 -1.3134
C 2.1419 1.3451 0.0652
C -1.3276 0.4245 1.7719
H -0.5247 -0.1936 2.1480
C 2.7398 0.0475 -0.4086
H 2.8137 1.8334 0.7640
H 2.4330 -1.4961 -1.8318
C -2.8986 1.1491 -0.0073
H 1.1320 -0.2877 -1.7974
H 1.1687 1.1712 0.5252

C=C(C)C/C=C/CCl, C7H11Cl:

Rotational constants (GHz): 3.680, 0.644, 0.581

19
C7H11Cl
H 1.3226 -0.9177 -0.4905
C -1.3220 -0.0608 -1.0471
H -2.6464 -1.1980 -2.2303
C 0.9965 0.0602 -0.1478
H -0.2520 1.7280 -0.5586
Cl 1.9030 -0.5554 3.4093
C -1.7369 -0.6146 -2.1878
C -0.0460 0.7421 -0.9829
H 0.3340 0.8889 -1.9955
H -1.1772 -0.4948 -3.1056
H -2.9644 -0.8176 0.1124
H -2.3847 0.7781 0.6100
H 3.4223 0.4616 1.9541
H 2.8353 -1.0866 1.3135
H -1.4490 -0.6475 1.0125
H 1.1858 1.5254 1.3437
C 1.5139 0.5604 0.9739
C -2.0770 -0.2019 0.2399
C 2.5422 -0.1497 1.7769